## Dissociation curves of O=C(O)CBr and CNC, Br···N, computed (gas phase, molecules kept rigid in the shapes that they have in contact, zero with the same shapes far apart, from a machine-learned potential, ±0.1 kcal/mol)

distance (Å),energy (kcal/mol)
3.29,-3.7
3.49,-5.5
3.69,-5.9
3.89,-5.7
4.09,-5.1
4.39,-4.0
4.69,-3.1
5.19,-1.9
5.69,-1.2
6.69,-0.5
7.69,-0.3
9.69,-0.1